**Conformers (computed, isolated molecules, atoms numbered as in the SMILES, hydrogens last, from a machine-learned potential, ±0.1 kcal/mol)**

N#Cc1ccc([C@H]2C(=O)OC[C@H]2CCO)cc1

{"conformer": "1", "shape": "C5-C6-C7-C8 159°; C11-C12-C13-C14 -70°; C12-C13-C14-O15 -57°; C13-C14-O15-H28 -174°", "delta_e_kcal_per_mol": 0.00}
{"conformer": "2", "shape": "C5-C6-C7-C8 149°; C11-C12-C13-C14 -71°; C12-C13-C14-O15 63°; C13-C14-O15-H28 176°", "delta_e_kcal_per_mol": 0.02}
{"conformer": "3", "shape": "C5-C6-C7-C8 160°; C11-C12-C13-C14 -85°; C12-C13-C14-O15 60°; C13-C14-O15-H28 178°", "delta_e_kcal_per_mol": 0.20}
{"conformer": "4", "shape": "C5-C6-C7-C8 -33°; C11-C12-C13-C14 -62°; C12-C13-C14-O15 -58°; C13-C14-O15-H28 -177°", "delta_e_kcal_per_mol": 0.37}
{"conformer": "5", "shape": "C5-C6-C7-C8 157°; C11-C12-C13-C14 -164°; C12-C13-C14-O15 57°; C13-C14-O15-H28 180°", "delta_e_kcal_per_mol": 0.41}

N#Cc1ccc([C@H]2C(=O)OC[C@@H]2CCO)cc1

{"conformer": "1", "shape": "C5-C6-C7-C8 139°; C11-C12-C13-C14 70°; C12-C13-C14-O15 -64°; C13-C14-O15-H28 -178°", "delta_e_kcal_per_mol": 0.00}
{"conformer": "2", "shape": "C5-C6-C7-C8 -43°; C11-C12-C13-C14 69°; C12-C13-C14-O15 -63°; C13-C14-O15-H28 -79°", "delta_e_kcal_per_mol": 0.79}
{"conformer": "3", "shape": "C5-C6-C7-C8 -67°; C11-C12-C13-C14 174°; C12-C13-C14-O15 -60°; C13-C14-O15-H28 176°", "delta_e_kcal_per_mol": 0.86}
{"conformer": "4", "shape": "C5-C6-C7-C8 136°; C11-C12-C13-C14 61°; C12-C13-C14-O15 57°; C13-C14-O15-H28 177°", "delta_e_kcal_per_mol": 0.87}
{"conformer": "5", "shape": "C5-C6-C7-C8 -118°; C11-C12-C13-C14 67°; C12-C13-C14-O15 60°; C13-C14-O15-H28 179°", "delta_e_kcal_per_mol": 1.02}

O=P(O)(O)Oc1cccc(-c2ccncc2)c1

{"conformer": "1", "shape": "O1-P2-O3-H18 -21°; O1-P2-O4-H19 -19°; O1-P2-O5-C6 -58°; P2-O5-C6-C7 -122°; C9-C10-C11-C12 -34°", "delta_e_kcal_per_mol": 0.00}
{"conformer": "2", "shape": "O1-P2-O3-H18 -17°; O1-P2-O4-H19 -19°; O1-P2-O5-C6 -61°; P2-O5-C6-C7 -134°; C9-C10-C11-C12 -145°", "delta_e_kcal_per_mol": 0.35}
{"conformer": "3", "shape": "O1-P2-O3-H18 -10°; O1-P2-O4-H19 -17°; O1-P2-O5-C6 -62°; P2-O5-C6-C7 59°; C9-C10-C11-C12 -143°", "delta_e_kcal_per_mol": 0.40}
{"conformer": "4", "shape": "O1-P2-O3-H18 -24°; O1-P2-O4-H19 -26°; O1-P2-O5-C6 166°; P2-O5-C6-C7 -156°; C9-C10-C11-C12 -37°", "delta_e_kcal_per_mol": 2.11}